Bond dissociation enthalpies (computed, isolated molecules, 298.15 K, ±2 kJ/mol):

CC(=CC=O)C(C)(C)C

{"bond": "C-H", "radicals_formed": "CC(=[C]C=O)C(C)(C)C + hydrogen atom, [H]", "bond_dissociation_enthalpy_kj_per_mol": 446}
{"bond": "C-H", "radicals_formed": "[CH2]C(C)(C)C(C)=CC=O + hydrogen atom, [H]", "bond_dissociation_enthalpy_kj_per_mol": 428}
{"bond": "C-C", "radicals_formed": "[CH]=C(C)C(C)(C)C + formyl radical, [CH]=O", "bond_dissociation_enthalpy_kj_per_mol": 403}
{"bond": "C-C", "radicals_formed": "methyl radical, [CH3] + CC(C)(C)[C]=CC=O", "bond_dissociation_enthalpy_kj_per_mol": 400}
{"bond": "C-C", "radicals_formed": "C[C]=CC=O + tert-butyl radical, C[C](C)C", "bond_dissociation_enthalpy_kj_per_mol": 386}
{"bond": "C-H", "radicals_formed": "CC(=C[C]=O)C(C)(C)C + hydrogen atom, [H]", "bond_dissociation_enthalpy_kj_per_mol": 368}
{"bond": "C-H", "radicals_formed": "[CH2]C(=CC=O)C(C)(C)C + hydrogen atom, [H]", "bond_dissociation_enthalpy_kj_per_mol": 365}
{"bond": "C-C", "radicals_formed": "C[C](C)C(C)=CC=O + methyl radical, [CH3]", "bond_dissociation_enthalpy_kj_per_mol": 300}

CC(=CC=O)c1ccc(C(F)(F)F)cc1

{"bond": "C-F", "radicals_formed": "CC(=CC=O)c1ccc([C](F)F)cc1 + fluorine atom, [F]", "bond_dissociation_enthalpy_kj_per_mol": 491}
{"bond": "C-H", "radicals_formed": "CC(=CC=O)c1c[c]c(C(F)(F)F)cc1 + hydrogen atom, [H]", "bond_dissociation_enthalpy_kj_per_mol": 479}
{"bond": "C-H", "radicals_formed": "CC(=CC=O)c1[c]cc(C(F)(F)F)cc1 + hydrogen atom, [H]", "bond_dissociation_enthalpy_kj_per_mol": 472}
{"bond": "C-C", "radicals_formed": "C[C]=CC=O + FC(F)(F)c1cc[c]cc1", "bond_dissociation_enthalpy_kj_per_mol": 466}
{"bond": "C-C", "radicals_formed": "CC(=CC=O)c1cc[c]cc1 + F[C](F)F", "bond_dissociation_enthalpy_kj_per_mol": 463}
{"bond": "C-H", "radicals_formed": "CC(=[C]C=O)c1ccc(C(F)(F)F)cc1 + hydrogen atom, [H]", "bond_dissociation_enthalpy_kj_per_mol": 455}
{"bond": "C-C", "radicals_formed": "[CH]=C(C)c1ccc(C(F)(F)F)cc1 + formyl radical, [CH]=O", "bond_dissociation_enthalpy_kj_per_mol": 402}
{"bond": "C-C", "radicals_formed": "methyl radical, [CH3] + O=CC=[C]c1ccc(C(F)(F)F)cc1", "bond_dissociation_enthalpy_kj_per_mol": 389}
{"bond": "C-H", "radicals_formed": "[CH2]C(=CC=O)c1ccc(C(F)(F)F)cc1 + hydrogen atom, [H]", "bond_dissociation_enthalpy_kj_per_mol": 359}
{"bond": "C-H", "radicals_formed": "CC(=C[C]=O)c1ccc(C(F)(F)F)cc1 + hydrogen atom, [H]", "bond_dissociation_enthalpy_kj_per_mol": 348}

CC(=CCC#N)C1CCC1

{"bond": "C-H", "radicals_formed": "CC(=[C]CC#N)C1CCC1 + hydrogen atom, [H]", "bond_dissociation_enthalpy_kj_per_mol": 461}
{"bond": "C-C", "radicals_formed": "[CH2]C=C(C)C1CCC1 + [C]#N", "bond_dissociation_enthalpy_kj_per_mol": 439}
{"bond": "C-H", "radicals_formed": "CC(=CCC#N)C1[CH]CC1 + hydrogen atom, [H]", "bond_dissociation_enthalpy_kj_per_mol": 422}
{"bond": "C-H", "radicals_formed": "CC(=CCC#N)C1C[CH]C1 + hydrogen atom, [H]", "bond_dissociation_enthalpy_kj_per_mol": 422}
{"bond": "C-C", "radicals_formed": "C[C]=CCC#N + [CH]1CCC1", "bond_dissociation_enthalpy_kj_per_mol": 416}
{"bond": "C-C", "radicals_formed": "methyl radical, [CH3] + N#CCC=[C]C1CCC1", "bond_dissociation_enthalpy_kj_per_mol": 410}
{"bond": "C-C", "radicals_formed": "[CH]=C(C)C1CCC1 + [CH2]C#N", "bond_dissociation_enthalpy_kj_per_mol": 391}
{"bond": "C-H", "radicals_formed": "[CH2]C(=CCC#N)C1CCC1 + hydrogen atom, [H]", "bond_dissociation_enthalpy_kj_per_mol": 372}
{"bond": "C-H", "radicals_formed": "CC(=CCC#N)[C]1CCC1 + hydrogen atom, [H]", "bond_dissociation_enthalpy_kj_per_mol": 356}
{"bond": "C-H", "radicals_formed": "CC(=C[CH]C#N)C1CCC1 + hydrogen atom, [H]", "bond_dissociation_enthalpy_kj_per_mol": 332}

CC(=CCC#N)CC(=O)O

{"bond": "C-H", "radicals_formed": "CC(=[C]CC#N)CC(=O)O + hydrogen atom, [H]", "bond_dissociation_enthalpy_kj_per_mol": 463}
{"bond": "O-H", "radicals_formed": "CC(=CCC#N)CC([O])=O + hydrogen atom, [H]", "bond_dissociation_enthalpy_kj_per_mol": 460}
{"bond": "C-O", "radicals_formed": "CC(=CCC#N)C[C]=O + hydroxyl radical, [OH]", "bond_dissociation_enthalpy_kj_per_mol": 457}
{"bond": "C-C", "radicals_formed": "[CH2]C=C(C)CC(=O)O + [C]#N", "bond_dissociation_enthalpy_kj_per_mol": 437}
{"bond": "C-C", "radicals_formed": "methyl radical, [CH3] + N#CCC=[C]CC(=O)O", "bond_dissociation_enthalpy_kj_per_mol": 420}
{"bond": "C-C", "radicals_formed": "C[C]=CCC#N + [CH2]C(=O)O", "bond_dissociation_enthalpy_kj_per_mol": 393}
{"bond": "C-C", "radicals_formed": "[CH]=C(C)CC(=O)O + [CH2]C#N", "bond_dissociation_enthalpy_kj_per_mol": 392}
{"bond": "C-H", "radicals_formed": "[CH2]C(=CCC#N)CC(=O)O + hydrogen atom, [H]", "bond_dissociation_enthalpy_kj_per_mol": 371}
{"bond": "C-H", "radicals_formed": "CC([CH]C(=O)O)=CCC#N + hydrogen atom, [H]", "bond_dissociation_enthalpy_kj_per_mol": 351}
{"bond": "C-H", "radicals_formed": "CC(=C[CH]C#N)CC(=O)O + hydrogen atom, [H]", "bond_dissociation_enthalpy_kj_per_mol": 334}
{"bond": "C-C", "radicals_formed": "[CH2]C(C)=CCC#N + O=[C]O", "bond_dissociation_enthalpy_kj_per_mol": 329}

CC(=CCC#N)N(C)C

{"bond": "C-H", "radicals_formed": "CC(=[C]CC#N)N(C)C + hydrogen atom, [H]", "bond_dissociation_enthalpy_kj_per_mol": 463}
{"bond": "C-C", "radicals_formed": "[CH2]C=C(C)N(C)C + [C]#N", "bond_dissociation_enthalpy_kj_per_mol": 434}
{"bond": "C-C", "radicals_formed": "methyl radical, [CH3] + CN(C)[C]=CCC#N", "bond_dissociation_enthalpy_kj_per_mol": 396}
{"bond": "C-C", "radicals_formed": "[CH]=C(C)N(C)C + [CH2]C#N", "bond_dissociation_enthalpy_kj_per_mol": 391}
{"bond": "C-N", "radicals_formed": "C[C]=CCC#N + C[N]C", "bond_dissociation_enthalpy_kj_per_mol": 382}
{"bond": "C-H", "radicals_formed": "[CH2]N(C)C(C)=CCC#N + hydrogen atom, [H]", "bond_dissociation_enthalpy_kj_per_mol": 378}
{"bond": "C-H", "radicals_formed": "[CH2]C(=CCC#N)N(C)C + hydrogen atom, [H]", "bond_dissociation_enthalpy_kj_per_mol": 374}
{"bond": "C-H", "radicals_formed": "CC(=C[CH]C#N)N(C)C + hydrogen atom, [H]", "bond_dissociation_enthalpy_kj_per_mol": 319}
{"bond": "C-N", "radicals_formed": "C[N]C(C)=CCC#N + methyl radical, [CH3]", "bond_dissociation_enthalpy_kj_per_mol": 275}

CC(=CCC#N)S(C)=O

{"bond": "C-H", "radicals_formed": "CC(=[C]CC#N)S(C)=O + hydrogen atom, [H]", "bond_dissociation_enthalpy_kj_per_mol": 449}
{"bond": "C-C", "radicals_formed": "[CH2]C=C(C)S(C)=O + [C]#N", "bond_dissociation_enthalpy_kj_per_mol": 433}
{"bond": "C-H", "radicals_formed": "[CH2]S(=O)C(C)=CCC#N + hydrogen atom, [H]", "bond_dissociation_enthalpy_kj_per_mol": 428}
{"bond": "C-C", "radicals_formed": "methyl radical, [CH3] + CS(=O)[C]=CCC#N", "bond_dissociation_enthalpy_kj_per_mol": 424}
{"bond": "C-C", "radicals_formed": "[CH]=C(C)S(C)=O + [CH2]C#N", "bond_dissociation_enthalpy_kj_per_mol": 387}
{"bond": "C-H", "radicals_formed": "[CH2]C(=CCC#N)S(C)=O + hydrogen atom, [H]", "bond_dissociation_enthalpy_kj_per_mol": 375}
{"bond": "C-H", "radicals_formed": "CC(=C[CH]C#N)S(C)=O + hydrogen atom, [H]", "bond_dissociation_enthalpy_kj_per_mol": 343}
{"bond": "C-S", "radicals_formed": "C[C]=CCC#N + C[S]=O", "bond_dissociation_enthalpy_kj_per_mol": 260}
{"bond": "C-S", "radicals_formed": "CC(=CCC#N)[S]=O + methyl radical, [CH3]", "bond_dissociation_enthalpy_kj_per_mol": 218}